Computed isomers (gas phase, 298.15 K)

**C8H14 (±0.18 kcal/mol)**

| isomer | relative enthalpy (kcal/mol) |
| --- | --- |
| C=C/C=C/CC(C)C | 0.0 |
| C=C/C=C\CC(C)C | 1.1 |

**C4H3F3N4O4S (±0.7 kcal/mol)**

| isomer | relative enthalpy (kcal/mol) |
| --- | --- |
| O=S(=O)(c1ncon1)N(/C=N/O)C(F)(F)F | 0.0 |
| CS(=O)(=O)c1nnc([N+](=O)[O-])n1C(F)(F)F | 17.3 |

**C12H11N3O2 (±0.3 kcal/mol)**

| isomer | relative enthalpy (kcal/mol) |
| --- | --- |
| O/N=C/c1ccccc1COc1ccnnc1 | 0.0 |
| O/N=C\c1ccccc1COc1ccnnc1 | 3.1 |

**C14H12ClN (±0.7 kcal/mol)**

| isomer | relative enthalpy (kcal/mol) |
| --- | --- |
| Nc1ccc(/C=C/c2ccc(Cl)cc2)cc1 | 0.0 |
| C/C(=C/c1ccc(Cl)cc1)c1ccncc1 | 7.7 |
| Clc1ccc(-c2cccnc2C2CC2)cc1 | 17.0 |

**C12H16 (±0.2 kcal/mol)**

| isomer | relative enthalpy (kcal/mol) |
| --- | --- |
| C[C@H]1CC[C@@H]1Cc1ccccc1 | 0.0 |
| C[C@H]1CC[C@H]1Cc1ccccc1 | 2.0 |

**C9H11NO (±0.2 kcal/mol)**

| isomer | relative enthalpy (kcal/mol) |
| --- | --- |
| C=C(C)/C=N/C(=O)CC#CC | 0.0 |
| C=C(C)/C=N\C(=O)CC#CC | 2.2 |

**C4H7BN2O3 (±0.5 kcal/mol)**

| isomer | relative enthalpy (kcal/mol) |
| --- | --- |
| N#C[C@H](CC(N)=O)B(O)O | 0.0 |
| N#C[C@H](CB(O)O)C(N)=O | 3.6 |
| N#C[C@](N)(C=O)CB(O)O | 25.8 |
| N#C[C@](N)(CC=O)B(O)O | 26.4 |
| N#CCC[C@H](N=O)B(O)O | 70.1 |

**C5H9NO4S2 (±0.2 kcal/mol)**

| isomer | relative enthalpy (kcal/mol) |
| --- | --- |
| C[S@](=O)CC(=O)/N=C/S(C)(=O)=O | 0.0 |
| C[S@](=O)CC(=O)/N=C\S(C)(=O)=O | 0.9 |